Computed bond dissociation enthalpy by substituent (gas phase, 298.15 K, machine-learned potential, ±0.5 kcal/mol):

substituent: molecule | product | bond dissociation enthalpy (kcal/mol)
- methylsulfonyl: CCNC(=O)NCS(C)(=O)=O | CCNC([NH])=O + [CH2]S(C)(=O)=O | 95.1
- hydroxymethyl: CCNC(=O)NCCO | CCNC([NH])=O + [CH2]CO | 92.7
- aminomethyl: CCNC(=O)NCCN | CCNC([NH])=O + [CH2]CN | 91.8
- acetoxy: CCNC(=O)NCOC(C)=O | CCNC([NH])=O + [CH2]OC(C)=O | 94.7
- methoxycarbonyl: CCNC(=O)NCC(=O)OC | CCNC([NH])=O + [CH2]C(=O)OC | 86.7
- trifluoromethyl: CCNC(=O)NCC(F)(F)F | CCNC([NH])=O + [CH2]C(F)(F)F | 91.7
- dimethylamino: CCNC(=O)NCN(C)C | CCNC([NH])=O + [CH2]N(C)C | 86.6
- acetyl: CCNC(=O)NCC(C)=O | CCNC([NH])=O + [CH2]C(C)=O | 85.7
- ethynyl: C#CCNC(=O)NCC | C#C[CH2] + CCNC([NH])=O | 76.7
- carboxy: CCNC(=O)NCC(=O)O | CCNC([NH])=O + [CH2]C(=O)O | 86.5
- ethyl: CCCNC(=O)NCC | [CH2]CC + CCNC([NH])=O | 90.3
- hydroxy: CCNC(=O)NCO | CCNC([NH])=O + [CH2]O | 93.8
- fluoro: CCNC(=O)NCF | CCNC([NH])=O + [CH2]F | 96.5
- methyl: CCNC(=O)NCC | [CH2]C + CCNC([NH])=O | 89.4
- nitro: CCNC(=O)NC[N+](=O)[O-] | CCNC([NH])=O + [CH2][N+](=O)[O-] | 92.8
- formyl: CCNC(=O)NCC=O | CCNC([NH])=O + [CH2]C=O | 84.1
- methylthio: CCNC(=O)NCSC | CCNC([NH])=O + [CH2]SC | 84.0
- cyano: CCNC(=O)NCC#N | CCNC([NH])=O + [CH2]C#N | 79.9
- carbamoyl: CCNC(=O)NCC(N)=O | CCNC([NH])=O + [CH2]C(N)=O | 88.6
- vinyl: C=CCNC(=O)NCC | [CH2]C=C + CCNC([NH])=O | 75.2

- cyano: CC(=O)CCC(C)C#N | CC(=O)CC[CH]C#N + [CH3] | 83.1
- isopropyl: CC(=O)CCC(C)C(C)C | CC(=O)CC[CH]C(C)C + [CH3] | 87.1
- ethynyl: C#CC(C)CCC(C)=O | C#C[CH]CCC(C)=O + [CH3] | 79.1
- nitro: CC(=O)CCC(C)[N+](=O)[O-] | CC(=O)CC[CH][N+](=O)[O-] + [CH3] | 89.4
- chloro: CC(=O)CCC(C)Cl | CC(=O)CC[CH]Cl + [CH3] | 89.4
- sulfooxy: CC(=O)CCC(C)OS(=O)(=O)O | CC(=O)CC[CH]OS(=O)(=O)O + [CH3] | 91.0
- cyclopropyl: CC(=O)CCC(C)C1CC1 | CC(=O)CC[CH]C1CC1 + [CH3] | 86.9
- fluoro: CC(=O)CCC(C)F | CC(=O)CC[CH]F + [CH3] | 93.0
- benzyl: CC(=O)CCC(C)Cc1ccccc1 | CC(=O)CC[CH]Cc1ccccc1 + [CH3] | 87.6
- formyl: CC(=O)CCC(C)C=O | CC(=O)CC[CH]C=O + [CH3] | 79.8
- methyl: CC(=O)CCC(C)C | C[CH]CCC(C)=O + [CH3] | 88.2
- hydroxymethyl: CC(=O)CCC(C)CO | CC(=O)CC[CH]CO + [CH3] | 88.6
- methoxy: COC(C)CCC(C)=O | CO[CH]CCC(C)=O + [CH3] | 86.7
- carboxy: CC(=O)CCC(C)C(=O)O | CC(=O)CC[CH]C(=O)O + [CH3] | 83.1
- acetoxy: CC(=O)CCC(C)OC(C)=O | CC(=O)CC[CH]OC(C)=O + [CH3] | 91.6
- phenyl: CC(=O)CCC(C)c1ccccc1 | CC(=O)CC[CH]c1ccccc1 + [CH3] | 78.5
- acetamido: CC(=O)CCC(C)NC(C)=O | CC(=O)CC[CH]NC(C)=O + [CH3] | 83.0
- mercapto: CC(=O)CCC(C)S | CC(=O)CC[CH]S + [CH3] | 84.6
- tert-butyl: CC(=O)CCC(C)C(C)(C)C | CC(=O)CC[CH]C(C)(C)C + [CH3] | 86.2
- carbamoyl: CC(=O)CCC(C)C(N)=O | CC(=O)CC[CH]C(N)=O + [CH3] | 84.5

- carbamoyl: NC(=O)c1ccc(O)nc1 | NC(=O)c1[c]nc(O)cc1 + [H] | 106.2
- vinyl: C=Cc1ccc(O)nc1 | C=Cc1[c]nc(O)cc1 + [H] | 108.6
- acetyl: CC(=O)c1ccc(O)nc1 | CC(=O)c1[c]nc(O)cc1 + [H] | 107.5
- aminomethyl: NCc1ccc(O)nc1 | NCc1[c]nc(O)cc1 + [H] | 108.2
- chloro: Oc1ccc(Cl)cn1 | Oc1ccc(Cl)[c]n1 + [H] | 109.9
- methoxycarbonyl: COC(=O)c1ccc(O)nc1 | COC(=O)c1[c]nc(O)cc1 + [H] | 109.5
- methyl: Cc1ccc(O)nc1 | Cc1[c]nc(O)cc1 + [H] | 108.4
- amino: Nc1ccc(O)nc1 | Nc1[c]nc(O)cc1 + [H] | 108.1
- ethynyl: C#Cc1ccc(O)nc1 | C#Cc1[c]nc(O)cc1 + [H] | 109.6
- acetamido: CC(=O)Nc1ccc(O)nc1 | CC(=O)Nc1[c]nc(O)cc1 + [H] | 107.6
- dimethylamino: CN(C)c1ccc(O)nc1 | CN(C)c1[c]nc(O)cc1 + [H] | 106.3
- H: 2-hydroxypyridine (Oc1ccccn1) | Oc1ccc[c]n1 + [H] | 108.5
- nitro: O=[N+]([O-])c1ccc(O)nc1 | O=[N+]([O-])c1[c]nc(O)cc1 + [H] | 110.7
- bromo: Oc1ccc(Br)cn1 | Oc1ccc(Br)[c]n1 + [H] | 109.8
- carboxy: O=C(O)c1ccc(O)nc1 | O=C(O)c1[c]nc(O)cc1 + [H] | 109.6
- tert-butyl: CC(C)(C)c1ccc(O)nc1 | CC(C)(C)c1[c]nc(O)cc1 + [H] | 106.8
- methylsulfonyl: CS(=O)(=O)c1ccc(O)nc1 | CS(=O)(=O)c1[c]nc(O)cc1 + [H] | 109.9
- formyl: O=Cc1ccc(O)nc1 | O=Cc1[c]nc(O)cc1 + [H] | 108.7
- ethyl: CCc1ccc(O)nc1 | CCc1[c]nc(O)cc1 + [H] | 108.3
- trifluoromethyl: Oc1ccc(C(F)(F)F)cn1 | Oc1ccc(C(F)(F)F)[c]n1 + [H] | 109.6